**Electron affinities of radicals, calculated (isolated molecules, 298.15 K, from a machine-learned potential, ±1.9 kJ/mol)**

| radical | anion | electron affinity (kJ/mol) |
| --- | --- | --- |
| [S]c1ccnc(Br)c1 | [S-]c1ccnc(Br)c1 | 307.0 |